# Tautomeric equilibria (computed, gas phase, 298.15 K, ±1.2 to 3 kJ/mol)

| tautomer A | tautomer B | ΔH (A to B) (kJ/mol) | ΔG (A to B) (kJ/mol) |
| --- | --- | --- | --- |
| CC(=O)Nc1nc2ccc(C(=O)O)cc2[nH]1 | CC(=O)NC1=Nc2cc(=C(O)O)ccc2=N1 | 172.7 | 173.1 |
| CC(=O)Nc1nc2ccc(C(=O)O)cc2[nH]1 | C=C(O)Nc1nc2cc(C(=O)O)ccc2[nH]1 | 108.1 | 108.8 |
| CC(=O)Nc1nc2ccc(C(=O)O)cc2[nH]1 | CC(O)=NC1=NC2=CC(C(=O)O)C=CC2=N1 | 183.8 | 184.2 |
| CC(=O)Nc1nc2ccc(C(=O)O)cc2[nH]1 | CC(=O)NC1=NC2=CC(C(=O)O)C=CC2=N1 | 154.5 | 154.1 |
| COC(=O)CCCCCS(C)(=O)=O | COC(O)=CCCCCS(C)(=O)=O | 110.2 | 109.3 |
| O=CN1CCCC1=O | O=CN1CCC=C1O | 98.5 | 94.8 |
| NCC(=O)C(=O)CC(N)=O | N=C(O)CC(=O)C(=O)CN | 55.0 | 56.9 |
| NCC(=O)C(=O)CC(N)=O | N=CC(=O)C(O)CC(=N)O | 72.7 | 81.0 |
| NCC(=O)C(=O)CC(N)=O | NCC(=O)C(O)=CC(N)=O | -16.5 | -12.2 |
| NCC(=O)C(=O)CC(N)=O | N=C(O)CC(=O)C(O)=CN | 19.6 | 28.1 |
| CN(CBr)C(=O)CC(N)=O | CN(CBr)C(=O)C=C(N)O | 27.5 | 32.3 |
| CN(CBr)C(=O)CC(N)=O | CN(CBr)C(O)=CC(=N)O | 86.2 | 90.6 |
| CN(CBr)C(=O)CC(N)=O | CN(CBr)C(=O)CC(=N)O | 54.9 | 57.1 |
| CN(CBr)C(=O)CC(N)=O | CN(CBr)C(O)=CC(N)=O | 25.6 | 30.7 |
| O=C(CF)CS | OC(=CF)CS | 43.6 | 46.0 |
| O=C(CF)CS | OC(=CS)CF | 21.9 | 24.2 |
| O=C(CF)CS | OC(C=S)CF | 45.4 | 48.6 |
| CSCOC(=O)C(O)[N+](=O)[O-] | CSCOC(O)=C(O)[N+](=O)[O-] | 68.5 | 71.2 |
| CSCOC(=O)C(O)[N+](=O)[O-] | CSCOC(O)C(=O)[N+](=O)[O-] | 71.9 | 71.2 |
| CSCOC(=O)C(O)[N+](=O)[O-] | CSCOC(=O)C(O)=[N+]([O-])O | 33.2 | 36.5 |
| O=[N+]([O-])CC=NCS | [O-][N+](O)=C=CNCS | 150.3 | 151.4 |
| O=[N+]([O-])CC=NCS | [O-][N+](O)=CC=NCS | 16.2 | 21.1 |
| O=[N+]([O-])CC=NCS | O=[N+]([O-])C=CNCS | -24.8 | -21.6 |
| C=CC1CC(C(N)=O)CCC1=O | CC=C1CC(C(N)=O)CC=C1O | 13.1 | 9.6 |
| C=CC1CC(C(N)=O)CCC1=O | CC=C1CC(C(=N)O)CC=C1O | 61.4 | 62.9 |
| C=CC1CC(C(N)=O)CCC1=O | CC=C1CC(C(=N)O)CCC1=O | 32.9 | 32.4 |
| C=CC1CC(C(N)=O)CCC1=O | CC=C1CC(C(N)=O)CCC1=O | -16.1 | -20.0 |
| Oc1ccc(S)nn1 | O=c1ccc(=S)[nH][nH]1 | 21.1 | 20.1 |
| Oc1ccc(S)nn1 | O=c1ccc(S)n[nH]1 | -19.9 | -20.7 |
| Oc1ccc(S)nn1 | Oc1ccc(=S)[nH]n1 | -11.4 | -10.0 |
| CSc1nc2ccc(C#N)cc2[nH]1 | CSc1nc2cc(C#N)ccc2[nH]1 | -0.2 | -0.6 |
| Nc1csc(NO)c1 | NC1=CC(=NO)SC1 | -42.2 | -40.4 |
| Nc1csc(NO)c1 | NC1=CSC(N=O)C1 | 62.7 | 65.5 |
| Nc1csc(NO)c1 | N=C1C=C(NO)SC1 | 18.3 | 18.4 |
| Nc1csc(NO)c1 | N=C1CSC(N=O)C1 | 60.6 | 62.9 |